Geometry, computed (isolated molecules, Å, at the energy minimum)

C=C[C@@H](CF)C[C@@H](C=C)OC(C)=O, C10H15FO2:

28
C=C[C@@H](CF)C[C@@H](C=C)OC(C)=O C10H15FO2
C 0.5858 1.8949 2.4981
C 1.0129 0.8167 1.8428
C 1.4876 0.8242 0.4184
C 2.9910 0.6143 0.4110
F 3.4736 0.6253 -0.8918
C 0.7972 -0.2608 -0.4074
C -0.7094 -0.0618 -0.4938
C -1.0878 1.1583 -1.2662
C -1.7333 2.1903 -0.7281
O -1.2861 -1.1837 -1.2050
C -1.5164 -2.2884 -0.4727
C -2.1131 -3.3723 -1.3201
O -1.2713 -2.3777 0.7040
H 0.5419 2.8625 2.0149
H 0.2661 1.8370 3.5283
H 1.0331 -0.1442 2.3490
H 1.2834 1.8048 -0.0180
H 3.2534 -0.3497 0.8504
H 3.4950 1.4104 0.9568
H 0.9882 -1.2336 0.0509
H 1.2121 -0.2764 -1.4159
H -1.1436 -0.0298 0.5045
H -0.7851 1.1783 -2.3072
H -2.0370 2.1779 0.3103
H -1.9712 3.0698 -1.3085
H -2.3086 -4.2435 -0.7059
H -1.4243 -3.6266 -2.1232
H -3.0343 -3.0162 -1.7757

Rotational constants (GHz): 0.950, 0.459, 0.419

C=C[C@@H](CF)C[C@H](C=C)Oc1ccccc1, C14H17FO:

33
C=C[C@@H](CF)C[C@H](C=C)Oc1ccccc1 C14H17FO
C 1.3117 -0.5034 -3.4635
C 0.6059 -0.5013 -2.3336
C 0.1562 -1.7099 -1.5617
C 0.3862 -3.0178 -2.2834
F -0.3639 -3.0837 -3.4478
C 0.8434 -1.8078 -0.1918
C 0.7662 -0.5325 0.6370
C 1.4164 -0.7324 1.9748
C 0.7735 -0.7084 3.1390
O -0.6113 -0.2041 0.7413
C -0.9586 1.0999 0.9493
C -2.3163 1.3860 0.8018
C -2.7742 2.6806 0.9854
C -1.8871 3.7034 1.3149
C -0.5400 3.4093 1.4648
C -0.0644 2.1108 1.2891
H 1.6073 -1.4163 -3.9601
H 1.5918 0.4256 -3.9381
H 0.3074 0.4537 -1.9141
H -0.9172 -1.6128 -1.3824
H 0.0840 -3.8545 -1.6532
H 1.4349 -3.1430 -2.5579
H 0.3886 -2.6152 0.3860
H 1.9002 -2.0549 -0.3263
H 1.2850 0.2682 0.1005
H 2.4831 -0.9259 1.9428
H 1.2991 -0.8787 4.0669
H -0.2887 -0.5140 3.1866
H -2.9887 0.5823 0.5382
H -3.8270 2.8937 0.8658
H -2.2443 4.7128 1.4560
H 0.1584 4.1904 1.7305
H 0.9822 1.8997 1.4433

Rotational constants (GHz): 0.803, 0.292, 0.250

C=C[C@@H](CF)C[C@@H](C=C)c1ccc(C)cc1, C15H19F:

35
C=C[C@@H](CF)C[C@@H](C=C)c1ccc(C)cc1 C15H19F
C 3.0010 2.6970 1.3055
C 2.6471 1.5396 1.8614
C 1.7933 0.5073 1.1861
C 2.5113 -0.8272 1.1147
F 2.6511 -1.3658 2.3923
C 0.4420 0.3978 1.9025
C -0.5032 -0.6810 1.3515
C -1.7737 -0.6795 2.1644
C -3.0166 -0.5931 1.6936
C -0.7469 -0.5513 -0.1320
C -1.0883 0.6715 -0.7114
C -1.3260 0.7732 -2.0767
C -1.2316 -0.3415 -2.9102
C -1.4557 -0.2238 -4.3915
C -0.8996 -1.5637 -2.3304
C -0.6606 -1.6653 -0.9634
H 2.6879 2.9549 0.3017
H 3.6094 3.4150 1.8360
H 2.9707 1.3056 2.8702
H 1.6243 0.8173 0.1504
H 1.9553 -1.5475 0.5154
H 3.5115 -0.7084 0.7000
H 0.6187 0.1905 2.9600
H -0.0492 1.3716 1.8563
H -0.0263 -1.6518 1.5245
H -1.6226 -0.7574 3.2367
H -3.2213 -0.5144 0.6348
H -3.8608 -0.6011 2.3679
H -1.1803 1.5531 -0.0901
H -1.5931 1.7326 -2.5012
H -0.5143 -0.0484 -4.9137
H -1.8916 -1.1361 -4.7951
H -2.1217 0.6054 -4.6234
H -0.8288 -2.4468 -2.9527
H -0.4114 -2.6282 -0.5340

Rotational constants (GHz): 0.686, 0.325, 0.283